Molecules in contact (calculated, gas phase, best geometry found, against the relaxed molecules far apart, ±0.4 kJ/mol)

pair	energy gained on contact (kJ/mol)	closest contact
C#CN with CCO (ethanol)	26	H···O 1.98 Å
SC1C=CC=C1 with F (hydrogen fluoride)	24	S···H 2.20 Å
CCC(=N)O with CBr (bromomethane)	17	N···H 2.46 Å
FC1=NCCO1 with C#N (hydrogen cyanide)	26	N···H 2.12 Å
C=C[C@@H]1C=N1 with FC(F)F (fluoroform)	17	N···H 2.37 Å
N#CCCCBr with COC=O (methyl formate)	24	N···H 2.53 Å
O=CS with O=c1cc[nH]c(=O)[nH]1 (uracil)	43	O···H 1.88 Å
CC(=O)O (acetic acid) with NO (hydroxylamine)	63	H···N 1.74 Å

15
C#CN and CCO, energy gained on contact 26 kJ/mol
C -1.307 -1.416 1.857
C -1.485 -1.446 0.664
N -1.629 -1.528 -0.678
H -1.156 -1.399 2.906
H -2.583 -1.651 -0.976
H -1.155 -0.787 -1.182
C 1.052 1.318 0.528
C 1.285 0.390 -0.643
O 0.267 0.512 -1.639
H 1.827 1.179 1.280
H 0.086 1.115 0.985
H 1.082 2.361 0.208
H 1.246 -0.649 -0.322
H 2.264 0.567 -1.093
H 0.207 1.434 -1.896

14
SC1C=CC=C1 and F, energy gained on contact 24 kJ/mol
S 0.465 1.216 -1.448
C 0.296 0.306 0.127
C -1.092 -0.265 0.195
C -1.008 -1.602 0.305
C 0.403 -2.003 0.303
C 1.174 -0.907 0.194
H 1.709 1.665 -1.236
H 0.480 1.006 0.943
H -1.983 0.342 0.175
H -1.840 -2.284 0.386
H 0.753 -3.021 0.370
H 2.250 -0.865 0.148
F -1.019 3.491 0.069
H -0.586 2.923 -0.531

17
CCC(=N)O and CBr, energy gained on contact 17 kJ/mol
C 1.350 -0.621 1.520
C 1.541 -0.767 0.013
C 0.274 -1.154 -0.685
N -0.356 -0.533 -1.595
O -0.213 -2.330 -0.230
H 0.614 0.151 1.741
H 2.289 -0.339 1.992
H 1.012 -1.558 1.957
H 2.284 -1.540 -0.191
H 1.899 0.166 -0.419
H 0.127 0.329 -1.825
H -1.016 -2.499 -0.737
C -2.139 2.065 -0.336
Br -0.361 2.790 -0.060
H -2.021 1.087 -0.786
H -2.666 2.747 -0.992
H -2.617 2.006 0.633